Calculated electron affinities of radicals (isolated molecules, 298.15 K, machine-learned potential, ±2 kJ/mol):

radical                    anion                       electron affinity (kJ/mol)
C#CN1CC(C(F)(F)F)[CH]C1=O  C#CN1CC(C(F)(F)F)[CH-]C1=O  232.6
[C]#CN1CC(C(F)(F)F)CC1=O   [C-]#CN1CC(C(F)(F)F)CC1=O   298.3